**Enthalpies of isomers of C19H31NO4, calculated (gas phase, 298.15 K, ±1.4 kJ/mol)**

isomer,enthalpy above the lowest of these (kJ/mol)
C#C[C@H]1CCCCO[C@](C=C)([C@H](COC)[C@@H]2C[C@H](OCC)N2)[C@@H]1O,0.0
C#C[C@H]1CCCCO[C@@](C=C)([C@H](COC)[C@H]2C[C@H](OCC)N2)[C@@H]1O,8.1
C#C[C@H]1CCCCO[C@](C=C)([C@@H](COC)[C@H]2C[C@H](OCC)N2)[C@@H]1O,21.4
C#C[C@H]1CCCCO[C@@](C=C)([C@H](COC)[C@H]2C[C@H](OCC)N2)[C@H]1O,27.5